Geometry (calculated, isolated molecules, Å, at the energy minimum)

30
C10H18O2
C -1.559 -2.479 -1.450
C 1.431 1.307 1.442
C 0.192 1.404 0.539
H -0.391 -4.359 -1.210
H -1.342 2.736 -1.362
H 0.478 -3.053 -2.133
C -0.546 0.066 0.431
C 0.237 -1.058 -0.239
H 0.171 1.171 4.359
H 2.183 0.658 0.998
H -1.480 0.219 -0.115
C -0.537 2.143 -1.798
C -0.299 -3.306 -1.427
H 0.526 -0.762 -1.252
C -0.573 -2.324 -0.328
H 1.159 -1.256 0.311
O 0.351 1.613 3.520
C 1.102 0.754 2.796
H 1.859 2.302 1.568
O 1.425 -0.327 3.218
H -0.202 2.649 -2.703
H -0.868 -2.745 0.625
H 1.085 2.947 -0.642
H -0.839 -0.261 1.433
C 0.613 1.977 -0.815
H -2.495 -2.978 -1.252
H -0.954 1.181 -2.094
H 1.384 1.339 -1.255
H -0.495 2.117 1.005
H -1.615 -1.677 -2.172

Structure: CC[C@@H](CCC1CC1)CC(=O)O